Computed reaction thermochemistry (isolated molecules, 298.15 K, ±3 kJ/mol)

| reaction | type | reaction enthalpy (kJ/mol) | ΔG (kJ/mol) | log10 K |
| --- | --- | --- | --- | --- |
| CC(=O)Nc1ccncc1[N+](=O)[O-] + O (water) → CC(=O)O (acetic acid) + Nc1ccncc1[N+](=O)[O-] | hydrolysis of the C(=O)-N bond | -7 | -15 | 2.6 |
| CC(=O)Nc1ccncc1[N+](=O)[O-] + 3 [H][H] (hydrogen) → CC(=O)Nc1ccncc1N + 2 O (water) | reduction of the nitro group with hydrogen | -463 | -448 | 78.6 |
| CC(=O)Nc1ccncc1[N+](=O)[O-] + O[N+](=O)[O-] (nitric acid) → CC(=O)Nc1c([N+](=O)[O-])cncc1[N+](=O)[O-] + O (water) | nitration of the aromatic ring with nitric acid | -82 | -73 | 12.7 |
| CC(=O)Nc1ccncc1[N+](=O)[O-] + ClCl (chlorine) → CC(=O)Nc1cc(Cl)ncc1[N+](=O)[O-] + Cl (hydrogen chloride) | chlorination of the aromatic ring | -125 | -122 | 21.4 |
| CC(=O)Nc1ccncc1[N+](=O)[O-] + C (methane) → CC (ethane) + O=CNc1ccncc1[N+](=O)[O-] | exchange of groups with methane | 40 | 40 | -7.0 |
| CC(=O)Nc1ccncc1[N+](=O)[O-] + O[N+](=O)[O-] (nitric acid) → CC(=O)Nc1cc([N+](=O)[O-])ncc1[N+](=O)[O-] + O (water) | nitration of the aromatic ring with nitric acid | -106 | -101 | 17.6 |
| CC(=O)Nc1ccncc1[N+](=O)[O-] + ClCl (chlorine) → O=C(CCl)Nc1ccncc1[N+](=O)[O-] + Cl (hydrogen chloride) | chlorination of a saturated carbon | -104 | -99 | 17.4 |
| O=C1CC1OC(F)(F)F + CO (methanol) → COC1(O)CC1OC(F)(F)F | addition of methanol to the carbonyl group | -110 | -54 | 9.5 |
| O=C1CC1OC(F)(F)F + O (water) → OC1(O)CC1OC(F)(F)F | hydration of the carbonyl group | -89 | -38 | 6.7 |
| O=C1CC1OC(F)(F)F + CN (methylamine) → CN=C1CC1OC(F)(F)F + O (water) | imine formation with methylamine | -32 | -27 | 4.7 |
| O=C1CC1OC(F)(F)F + ClCl (chlorine) → O=C1CC1(Cl)OC(F)(F)F + Cl (hydrogen chloride) | chlorination of a saturated carbon | -109 | -105 | 18.4 |
| O=C1CC1OC(F)(F)F + C#N (hydrogen cyanide) → N#CC1(O)CC1OC(F)(F)F | addition of hydrogen cyanide to the carbonyl group | -121 | -72 | 12.5 |
| O=C1CC1OC(F)(F)F + ClCl (chlorine) → O=C1C(Cl)C1OC(F)(F)F + Cl (hydrogen chloride) | chlorination of a saturated carbon | -97 | -96 | 16.9 |
| O=C1CC1OC(F)(F)F + NO (hydroxylamine) → ON=C1CC1OC(F)(F)F + O (water) | oxime formation | -59 | -53 | 9.3 |
| O=C1CC1OC(F)(F)F + [H][H] (hydrogen) → OC1CC1OC(F)(F)F | hydrogenation of the C=O bond | -144 | -106 | 18.6 |
| CC(=O)NC(N)C(=O)NCN(C)C + C (methane) → CC (ethane) + CN(C)CNC(=O)C(N)NC=O | exchange of groups with methane | 42 | 40 | -7.0 |
| CC(=O)NC(N)C(=O)NCN(C)C + O (water) → CC(=O)NC(N)C(=O)O + CN(C)CN | hydrolysis of the C(=O)-N bond | 41 | 35 | -6.1 |
| CC(=O)NC(N)C(=O)NCN(C)C + C (methane) → CC(=O)NC(C)N + CN(C)CNC=O | exchange of groups with methane | 56 | 40 | -7.1 |
| CC(=O)NC(N)C(=O)NCN(C)C + O (water) → CC(=O)O (acetic acid) + CN(C)CNC(=O)C(N)N | hydrolysis of the C(=O)-N bond | 30 | 22 | -3.9 |
| CC(=O)NC(N)C(=O)NCN(C)C + ClCl (chlorine) → CC(=O)NC(N)(Cl)C(=O)NCN(C)C + Cl (hydrogen chloride) | chlorination of a saturated carbon | -112 | -108 | 18.9 |
| CC(=O)NC(N)C(=O)NCN(C)C + ClCl (chlorine) → CC(=O)NC(N)C(=O)NCN(C)CCl + Cl (hydrogen chloride) | chlorination of a saturated carbon | -135 | -132 | 23.1 |
| COC(=O)CC(N)(O)c1ccc(C(F)(F)F)cc1 + C (methane) → COC(=O)CC(N)O + Cc1ccc(C(F)(F)F)cc1 | exchange of groups with methane | 26 | 10 | -1.7 |
| COC(=O)CC(N)(O)c1ccc(C(F)(F)F)cc1 + ClCl (chlorine) → NC(O)(CC(=O)OCCl)c1ccc(C(F)(F)F)cc1 + Cl (hydrogen chloride) | chlorination of a saturated carbon | -113 | -108 | 18.9 |
| COC(=O)CC(N)(O)c1ccc(C(F)(F)F)cc1 + O (water) → CO (methanol) + NC(O)(CC(=O)O)c1ccc(C(F)(F)F)cc1 | hydrolysis of the C(=O)-O bond | 22 | 17 | -2.9 |
| COC(=O)CC(N)(O)c1ccc(C(F)(F)F)cc1 + O[N+](=O)[O-] (nitric acid) → COC(=O)CC(N)(O)c1ccc(C(F)(F)F)cc1[N+](=O)[O-] + O (water) | nitration of the aromatic ring with nitric acid | -99 | -90 | 15.8 |
| COC(=O)CC(N)(O)c1ccc(C(F)(F)F)cc1 + O[N+](=O)[O-] (nitric acid) → COC(=O)CC(N)(O)c1ccc(C(F)(F)F)c([N+](=O)[O-])c1 + O (water) | nitration of the aromatic ring with nitric acid | -94 | -87 | 15.2 |
| COC(=O)CC(N)(O)c1ccc(C(F)(F)F)cc1 + ClCl (chlorine) → COC(=O)C(Cl)C(N)(O)c1ccc(C(F)(F)F)cc1 + Cl (hydrogen chloride) | chlorination of a saturated carbon | -95 | -92 | 16.1 |
| COC(=O)CC(N)(O)c1ccc(C(F)(F)F)cc1 + ClCl (chlorine) → COC(=O)CC(N)(O)c1ccc(C(F)(F)F)c(Cl)c1 + Cl (hydrogen chloride) | chlorination of the aromatic ring | -110 | -106 | 18.6 |
| COC(=O)CC(N)(O)c1ccc(C(F)(F)F)cc1 + C (methane) → CCC(N)(O)c1ccc(C(F)(F)F)cc1 + COC=O (methyl formate) | exchange of groups with methane | 49 | 37 | -6.6 |
| CC(=O)C1CCCC(C(=O)O)O1 + CN (methylamine) → CNC(=O)C1CCCC(C(C)=O)O1 + O (water) | condensation of the acid with methylamine | -38 | -36 | 6.3 |
| CC(=O)C1CCCC(C(=O)O)O1 + CO (methanol) → COC(=O)C1CCCC(C(C)=O)O1 + O (water) | esterification with methanol | -19 | -14 | 2.4 |
| CC(=O)C1CCCC(C(=O)O)O1 + CO (methanol) → COC(C)(O)C1CCCC(C(=O)O)O1 | addition of methanol to the carbonyl group | -39 | 18 | -3.1 |
| CC(=O)C1CCCC(C(=O)O)O1 + C#N (hydrogen cyanide) → CC(O)(C#N)C1CCCC(C(=O)O)O1 | addition of hydrogen cyanide to the carbonyl group | -55 | -5 | 0.9 |
| CC(=O)C1CCCC(C(=O)O)O1 + CN (methylamine) → CN=C(C)C1CCCC(C(=O)O)O1 + O (water) | imine formation with methylamine | -6 | -3 | 0.5 |
| CC(=O)C1CCCC(C(=O)O)O1 + ClCl (chlorine) → CC(=O)C1CC(Cl)CC(C(=O)O)O1 + Cl (hydrogen chloride) | chlorination of a saturated carbon | -128 | -124 | 21.8 |
| CC(=O)C1CCCC(C(=O)O)O1 + O (water) → CC(O)(O)C1CCCC(C(=O)O)O1 | hydration of the carbonyl group | -30 | 20 | -3.5 |
| CC(=O)C1CCCC(C(=O)O)O1 + [H][H] (hydrogen) → CC(O)C1CCCC(C(=O)O)O1 | hydrogenation of the C=O bond | -71 | -33 | 5.7 |
| CP(C)CC(=O)CC(O)Cc1ccccc1 + ClCl (chlorine) → CP(C)CC(=O)CC(O)(Cl)Cc1ccccc1 + Cl (hydrogen chloride) | chlorination of a saturated carbon | -144 | -139 | 24.4 |
| CP(C)CC(=O)CC(O)Cc1ccccc1 + ClCl (chlorine) → CP(CCl)CC(=O)CC(O)Cc1ccccc1 + Cl (hydrogen chloride) | chlorination of a saturated carbon | -106 | -103 | 18.0 |
| CP(C)CC(=O)CC(O)Cc1ccccc1 + C#N (hydrogen cyanide) → CP(C)CC(O)(C#N)CC(O)Cc1ccccc1 | addition of hydrogen cyanide to the carbonyl group | -36 | 14 | -2.5 |
| CP(C)CC(=O)CC(O)Cc1ccccc1 + [H][H] (hydrogen) → CP(C)CC(O)CC(O)Cc1ccccc1 | hydrogenation of the C=O bond | -48 | -11 | 2.0 |
| CP(C)CC(=O)CC(O)Cc1ccccc1 → CP(C)CC(=O)CC=Cc1ccccc1 + O (water) | loss of water | 49 | -1 | 0.2 |
| CP(C)CC(=O)CC(O)Cc1ccccc1 + O[N+](=O)[O-] (nitric acid) → CP(C)CC(=O)CC(O)Cc1cccc([N+](=O)[O-])c1 + O (water) | nitration of the aromatic ring with nitric acid | -127 | -116 | 20.3 |
| CP(C)CC(=O)CC(O)Cc1ccccc1 + CO (methanol) → COC(O)(CC(O)Cc1ccccc1)CP(C)C | addition of methanol to the carbonyl group | -25 | 32 | -5.7 |
| CP(C)CC(=O)CC(O)Cc1ccccc1 + O (water) → CP(C)CC(O)(O)CC(O)Cc1ccccc1 | hydration of the carbonyl group | -27 | 23 | -4.1 |